**Electron affinities of radicals (calculated, gas phase, 298.15 K, from a machine-learned potential, ±2 kJ/mol)**

radical: anion, electron affinity (kJ/mol)
CN(C)CC=CC(=O)[CH]Cc1ccccc1: CN(C)CC=CC(=O)[CH-]Cc1ccccc1, 197.5
CN(C)[CH]S(=O)(=O)NC[N+](=O)[O-]: CN(C)[CH-]S(=O)(=O)NC[N+](=O)[O-], 184.3
CN(C)CS(=O)(=O)[N]C[N+](=O)[O-]: CN(C)CS(=O)(=O)[N-]C[N+](=O)[O-], 363.5